Conformers, computed (isolated molecules, atoms numbered as in the SMILES, hydrogens last, machine-learned potential, ±0.004 eV):

CC(=O)CCC(=O)[C@H](O)c1cccs1:

conformer: shape | energy above the lowest (eV)
1: C1-C2-C4-C5 177°; C2-C4-C5-C6 63°; C4-C5-C6-O7 47°; C5-C6-C8-O9 41°; C6-C8-O9-H23 40°; hydrogen bond O9-H···O3 1.96 Å | 0.000
2: C1-C2-C4-C5 -180°; C2-C4-C5-C6 -64°; C4-C5-C6-O7 -33°; C5-C6-C8-O9 178°; C6-C8-O9-H23 5°; hydrogen bond O9-H···O7 1.97 Å | 0.002
3: C1-C2-C4-C5 -159°; C2-C4-C5-C6 64°; C4-C5-C6-O7 5°; C5-C6-C8-O9 -170°; C6-C8-O9-H23 -13°; hydrogen bond O9-H···O7 2.00 Å | 0.022
4: C1-C2-C4-C5 -170°; C2-C4-C5-C6 -169°; C4-C5-C6-O7 14°; C5-C6-C8-O9 -174°; C6-C8-O9-H23 -1°; hydrogen bond O9-H···O7 1.96 Å | 0.054

CCOc1cccc2cncnc12:

1: C1-C2-O3-C4 -179°; C2-O3-C4-C5 0° | 0.000
2: C1-C2-O3-C4 -177°; C2-O3-C4-C5 -115° | 0.062
3: C1-C2-O3-C4 -148°; C2-O3-C4-C5 -120° | 0.072
4: C1-C2-O3-C4 -180°; C2-O3-C4-C5 179° | 0.100

COC(=O)[C@H]1CCCN[C@H]1N[C@H]1CCCC[C@@]1(NN)C(C)C:

1: C1-O2-C3-O4 0°; O2-C3-C5-C6 29°; N9-C10-N11-C12 -66°; C10-N11-C12-C13 94°; C16-C17-N18-N19 -65°; C3 on C5 axial; N11 on C10 equatorial; N11 on C12 equatorial; N18 on C17 equatorial; C20 on C17 axial; hydrogen bond N11-H···O4 2.05 Å | 0.000
2: C1-O2-C3-O4 1°; O2-C3-C5-C6 62°; N9-C10-N11-C12 -55°; C10-N11-C12-C13 141°; C16-C17-N18-N19 -167°; C3 on C5 equatorial; N11 on C10 axial; N11 on C12 axial; N18 on C17 axial; C20 on C17 equatorial; hydrogen bond N11-H···O4 2.12 Å | 0.019
3: C1-O2-C3-O4 -2°; O2-C3-C5-C6 175°; N9-C10-N11-C12 -157°; C10-N11-C12-C13 53°; C16-C17-N18-N19 63°; C3 on C5 equatorial; N11 on C10 axial; N11 on C12 axial; N18 on C17 axial; C20 on C17 equatorial | 0.021
4: C1-O2-C3-O4 -2°; O2-C3-C5-C6 -174°; N9-C10-N11-C12 -65°; C10-N11-C12-C13 108°; C16-C17-N18-N19 168°; C3 on C5 axial; N11 on C10 equatorial; N11 on C12 equatorial; N18 on C17 equatorial; C20 on C17 axial; hydrogen bond N19-H···N11 2.07 Å | 0.128
5: C1-O2-C3-O4 -2°; O2-C3-C5-C6 169°; N9-C10-N11-C12 -150°; C10-N11-C12-C13 52°; C16-C17-N18-N19 -171°; C3 on C5 equatorial; N11 on C10 axial; N11 on C12 axial; N18 on C17 axial; C20 on C17 equatorial | 0.301

COC(=O)[C@H]1CCCN[C@H]1N[C@@H]1CCCC[C@]1(NN)C(C)C:

1: C1-O2-C3-O4 -1°; O2-C3-C5-C6 148°; N9-C10-N11-C12 -106°; C10-N11-C12-C13 -75°; C16-C17-N18-N19 178°; C3 on C5 equatorial; N11 on C10 axial; N11 on C12 equatorial; N18 on C17 equatorial; C20 on C17 axial; hydrogen bond N11-H···O4 2.30 Å; hydrogen bond N19-H···N11 2.12 Å | 0.000
2: C1-O2-C3-O4 2°; O2-C3-C5-C6 -95°; N9-C10-N11-C12 -61°; C10-N11-C12-C13 -69°; C16-C17-N18-N19 -176° | 0.163
3: C1-O2-C3-O4 -1°; O2-C3-C5-C6 160°; N9-C10-N11-C12 -102°; C10-N11-C12-C13 -138°; C16-C17-N18-N19 -68°; C3 on C5 equatorial; N11 on C10 axial; N11 on C12 equatorial; N18 on C17 equatorial; C20 on C17 axial; hydrogen bond N18-H···N9 2.05 Å | 0.216
4: C1-O2-C3-O4 1°; O2-C3-C5-C6 92°; N9-C10-N11-C12 -68°; C10-N11-C12-C13 -74°; C16-C17-N18-N19 -40°; hydrogen bond N11-H···O4 2.13 Å | 0.236

COC(=O)[C@H]1CCCN[C@H]1N[C@@H]1CCCC[C@@]1(NN)C(C)C:

1: C1-O2-C3-O4 5°; O2-C3-C5-C6 -12°; N9-C10-N11-C12 -71°; C10-N11-C12-C13 -72°; C16-C17-N18-N19 67°; C3 on C5 equatorial; N11 on C10 axial; N11 on C12 equatorial; N18 on C17 axial; C20 on C17 equatorial | 0.000
2: C1-O2-C3-O4 5°; O2-C3-C5-C6 -11°; N9-C10-N11-C12 -70°; C10-N11-C12-C13 -88°; C16-C17-N18-N19 -54°; C3 on C5 equatorial; N11 on C10 axial; N11 on C12 equatorial; N18 on C17 axial; C20 on C17 equatorial | 0.165

C1C[C@H]2NCS[C@H]2C1:

1: differs in other angles | 0.000
2: differs in other angles | 0.070